Electron affinities of radicals (calculated, gas phase, 298.15 K, ±0.03 eV)

radical: anion; electron affinity (eV)
COC(=O)C1=N[N]C(C)=C1: COC(=O)c1cc(C)[n-]n1; 3.311
O=C1[CH]CC([N+](=O)[O-])CC1: O=C1[CH-]CC([N+](=O)[O-])CC1; 2.172
[CH2]C(=O)Oc1c[nH]c2cc(C(C)=O)ccc12: [CH2-]C(=O)Oc1c[nH]c2cc(C(C)=O)ccc12; 2.256
CC(=O)OC1=C[N]c2cc(C(C)=O)ccc21: CC(=O)Oc1c[n-]c2cc(C(C)=O)ccc12; 2.949
[CH2]C(=O)c1ccc2c(OC(C)=O)c[nH]c2c1: [CH2-]C(=O)c1ccc2c(OC(C)=O)c[nH]c2c1; 2.078
COC(=O)[CH]C#CCC(C)(C)C: COC(=O)[CH-]C#CCC(C)(C)C; 1.881